Reaction energies (calculated, gas phase, 298.15 K, machine-learned potential, ±0.8 kcal/mol):

reaction,type,reaction enthalpy (kcal/mol),ΔG (kcal/mol)
C[Si](C)(C)C(Cl)CC(N)=O + ClCl -> C[Si](C)(CCl)C(Cl)CC(N)=O + Cl,chlorination of a saturated carbon,-25.4,-25.0
C[Si](C)(C)C(Cl)CC(N)=O + ClCl -> C[Si](C)(C)C(Cl)(Cl)CC(N)=O + Cl,chlorination of a saturated carbon,-27.9,-27.1
CN(C)c1cccc(C(=O)NCC(F)(F)F)c1 + C -> Cc1cccc(N(C)C)c1 + O=CNCC(F)(F)F,exchange of groups with methane,10.0,6.3
CN(C)c1cccc(C(=O)NCC(F)(F)F)c1 + O[N+](=O)[O-] -> CN(C)c1ccc([N+](=O)[O-])c(C(=O)NCC(F)(F)F)c1 + O,nitration of the aromatic ring with nitric acid,-27.2,-26.1